# Conformers of C[C@@H]1CC[C@@H]2CO[C@@]21Cc1cc2c(nn1)[C@H](OC(F)(F)F)CO2 (calculated, isolated molecules, atoms numbered as in the SMILES, hydrogens last, ±0.1 kcal/mol)

| conformer | shape | relative energy (kcal/mol) |
| --- | --- | --- |
| 1 | O7-C8-C9-C10 56°; C8-C9-C10-C11 -79°; C13-C16-O17-C18 155°; C16-O17-C18-F19 57° | 0.00 |
| 2 | O7-C8-C9-C10 56°; C8-C9-C10-C11 -81°; C13-C16-O17-C18 69°; C16-O17-C18-F19 161° | 0.93 |
| 3 | O7-C8-C9-C10 -69°; C8-C9-C10-C11 69°; C13-C16-O17-C18 154°; C16-O17-C18-F19 56° | 1.21 |